Geometry of CN[C@@]12C[C@@H](Br)C[C@@H](Cl)[C@H]1CCC[C@H](Cl)[C@@H]2C(=O)O, C13H20BrCl2NO2, computed (gas phase, Å, at the energy minimum)

39
CN[C@@]12C[C@@H](Br)C[C@@H](Cl)[C@H]1CCC[C@H](Cl)[C@@H]2C(=O)O
C 0.449 -2.845 0.364
N 0.931 -1.479 0.207
C -0.036 -0.392 0.357
C -0.778 -0.373 1.714
C 0.054 -0.002 2.928
Br 1.168 -1.494 3.565
C 0.859 1.265 2.703
C 1.570 1.358 1.363
Cl 3.157 0.492 1.402
C 0.688 0.962 0.174
C 1.442 1.130 -1.150
C 0.550 1.578 -2.307
C -0.330 0.498 -2.960
C -0.554 -0.764 -2.142
Cl -1.652 -1.834 -3.099
C -1.130 -0.637 -0.727
C -2.280 0.342 -0.666
O -2.214 1.534 -0.835
O -3.443 -0.276 -0.387
H 1.318 -3.496 0.436
H -0.120 -3.160 -0.511
H -0.162 -3.014 1.257
H 1.713 -1.323 0.825
H -1.561 0.392 1.660
H -1.287 -1.322 1.881
H -0.606 0.147 3.778
H 0.133 2.086 2.714
H 1.557 1.437 3.520
H 1.870 2.393 1.208
H -0.103 1.720 0.192
H 2.198 1.904 -0.999
H 1.987 0.217 -1.387
H -0.088 2.386 -1.950
H 1.186 2.002 -3.085
H -1.298 0.925 -3.223
H 0.126 0.166 -3.893
H 0.372 -1.325 -2.047
H -1.560 -1.607 -0.485
H -4.124 0.410 -0.395

Rotational constants (GHz): 0.419, 0.181, 0.164